Bonds broken and formed (computed, gas phase, 298.15 K, bond dissociation enthalpies in kJ/mol, machine-learned potential, ±2 kJ/mol)

C=CC(CCO)OC(=O)Cc1ccc(OC)cc1 + ClCl → C=CC(Cl)OC(=O)Cc1ccc(OC)cc1 + OCCCl
Broken: C-C in C=CC(CCO)OC(=O)Cc1ccc(OC)cc1 325.7, Cl-Cl in ClCl 242.0
Formed: C-Cl in C=CC(Cl)OC(=O)Cc1ccc(OC)cc1 284.4, C-Cl in OCCCl 360.0
ΔH = 567.7 - 644.4 = -76.7 kJ/mol

C=CC(CCl)OC(=O)CC(F)F + N → C=CC(CN)OC(=O)CC(F)F + Cl
Broken: C-Cl in C=CC(CCl)OC(=O)CC(F)F 354.7, N-H in N 448.6
Formed: C-N in C=CC(CN)OC(=O)CC(F)F 365.5, Cl-H in Cl 431.1
ΔH = 803.3 - 796.6 = 6.7 kJ/mol

C=CC(CCl)OC(C)=O + CCl → CC(=O)OC(C)CCl + C=CCl
Broken: C-C in C=CC(CCl)OC(C)=O 406.6, C-Cl in CCl 349.7
Formed: C-C in CC(=O)OC(C)CCl 370.0, C-Cl in C=CCl 396.0
ΔH = 756.3 - 766.0 = -9.7 kJ/mol